# Acidities (calculated, gas phase, 298.15 K, from a machine-learned potential, ±0.8 kcal/mol)

## CSC1CCC2CCCCCC2(Oc2nnn(C(=O)O)n2)CC1

| ion formed | atom | deprotonation enthalpy (kcal/mol) |
| --- | --- | --- |
| CSC1CCC2CCCCCC2(Oc2nnn(C(=O)[O-])n2)CC1 | O | 316.3 |

## CSC1CCCC2CSCNC21N(CCCO)c1ccc(S)cc1

| ion formed | atom | deprotonation enthalpy (kcal/mol) |
| --- | --- | --- |
| CSC1CCCC2CSCNC21N(CCCO)c1ccc([S-])cc1 | S | 334.5 |
| CSC1CCCC2CSC[N-]C21N(CCCO)c1ccc(S)cc1 | N | 359.6 |
| CSC1CCCC2CSCNC21N(CCC[O-])c1ccc(S)cc1 | O | 362.9 |